Computed torsional energies (isolated molecules, the rest relaxed at each angle, atoms numbered as in the SMILES, hydrogens last, machine-learned potential, ±0.1 kcal/mol)

C#C/C=C/C=C/CC

C5-C6-C7-C8 angle (degrees): torsional energy (kcal/mol)
0: 0.1
30: 1.1
60: 2.0
90: 0.8
120: 0.0
150: 0.9
180: 1.9
210: 0.9
240: 0.0
270: 0.8
300: 2.0
330: 1.1

CC(=S)N(C)C

C1-C2-N4-C5 angle (degrees): torsional energy (kcal/mol)
0: 0.7
30: 1.0
60: 5.7
90: 12.8
120: 9.8
150: 2.8
180: 0.0
210: 2.8
240: 9.8
270: 12.8
300: 5.7
330: 1.0